Electron affinities of radicals (computed, isolated molecules, 298.15 K, ±2 kJ/mol)

radical            anion               electron affinity (kJ/mol)
NCCC(O)[CH]C(=O)O  NCCC(O)[CH-]C(=O)O  207
NCCC(O)CC([O])=O   NCCC(O)CC(=O)[O-]   373
NCCC([O])CC1CC1    NCCC([O-])CC1CC1    216